**Electron affinities of radicals, calculated (gas phase, 298.15 K, ±0.4 kcal/mol)**

radical               anion                  electron affinity (kcal/mol)
C=CC=N[S]             C=CC=N[S-]             46.1
[CH2]S(=O)(=O)N=CC=C  C=CC=NS([CH2-])(=O)=O  56.2